**Tautomeric equilibria (calculated, isolated molecules, 298.15 K, machine-learned potential, ±0.5 kcal/mol)**

tautomer A	tautomer B	ΔH (A to B) (kcal/mol)	ΔG (A to B) (kcal/mol)	B at equilibrium (%)
CN(C)C(N)=C(O)OCBr	CN(C)C(N)C(=O)OCBr	-19.3	-18.8	>99
CN(C)C(=N)C(O)OCBr	CN(C)C(N)C(=O)OCBr	-8.8	-8.6	>99
CN(C)C(N)=C(O)OCC#N	CN(C)C(N)C(=O)OCC#N	-20.4	-19.8	>99
CN(C)C(=N)C(O)OCC#N	CN(C)C(N)C(=O)OCC#N	-5.0	-5.6	>99
CN(C)C(=N)C(O)OCC(=O)O	CN(C)C(N)C(=O)OCC(=O)O	-11.1	-10.8	>99
CN(C)C(N)C(=O)OC=C(O)O	CN(C)C(N)C(=O)OCC(=O)O	-26.5	-26.7	>99
CN(C)C(N)=C(O)OCC(=O)O	CN(C)C(N)C(=O)OCC(=O)O	-22.8	-22.4	>99
CN(C)C(=N)C(O)OC=C(O)O	CN(C)C(N)C(=O)OCC(=O)O	-31.4	-31.6	>99
CN(C)C(N)=C(O)OCC(C)(C)C	CN(C)C(N)C(=O)OCC(C)(C)C	-23.7	-23.0	>99
CN(C)C(=N)C(O)OCC(C)(C)C	CN(C)C(N)C(=O)OCC(C)(C)C	-10.3	-10.1	>99
CN(C)C(N)=C(O)OCC1CC1	CN(C)C(N)C(=O)OCC1CC1	-23.1	-22.7	>99
CN(C)C(=N)C(O)OCC1CC1	CN(C)C(N)C(=O)OCC1CC1	-10.5	-10.7	>99
CN(C)C(=N)C(O)OC=CO	CN(C)C(N)C(=O)OCC=O	-15.7	-15.5	>99
CN(C)C(N)C(=O)OC=CO	CN(C)C(N)C(=O)OCC=O	-7.7	-6.9	>99
CN(C)C(=N)C(O)OCC=O	CN(C)C(N)C(=O)OCC=O	-8.7	-9.2	>99
CN(C)C(N)=C(O)OC=CO	CN(C)C(N)C(=O)OCC=O	-30.2	-28.8	>99